Computed positions (Å), displacements from the relaxed shape (Å), forces (eV/Å, ±0.009) and work on the way back, half of force times distance (eV), distorted molecules. Atoms in the order of the SMILES, hydrogens last

# COC[C@@H](Cl)C(F)(F)F

15
positions, displacements, forces, work
C 2.34 0.90 -0.24 -0.06 0.05 0.05 5.53 -6.07 -2.43 0.38
O 1.07 1.05 -0.02 0.03 -0.02 -0.05 -1.50 5.48 1.04 0.10
C 0.33 0.01 -0.05 0.04 0.12 0.03 -2.54 -7.26 -1.88 0.51
C -1.17 0.22 0.15 -0.02 -0.03 -0.04 1.53 4.05 1.29 0.10
Cl -1.89 1.27 -1.08 -0.07 0.04 0.06 0.15 -0.22 -0.13 0.01
C -1.97 -0.97 0.36 0.04 0.02 -0.01 -2.48 -3.12 -0.45 0.08
F -1.49 -1.68 1.44 0.08 -0.01 0.00 -0.95 0.72 -1.42 0.04
F -1.97 -1.82 -0.76 -0.02 -0.02 -0.08 0.49 1.32 2.00 0.10
F -3.32 -0.72 0.54 -0.04 -0.03 -0.05 2.51 -0.25 0.25 0.05
H 2.96 1.73 -0.29 0.04 -0.06 -0.13 0.45 2.19 0.89 0.11
H 2.86 0.04 0.46 0.02 -0.06 0.08 -1.17 2.16 -1.20 0.12
H 2.67 0.46 -1.36 0.16 -0.04 -0.04 -1.44 0.62 2.23 0.17
H 0.59 -0.77 0.76 -0.03 0.07 0.10 0.08 0.81 -0.94 0.02
H 0.39 -0.53 -1.07 0.00 0.02 0.01 0.34 0.47 1.36 -0.01
H -1.11 0.87 1.07 0.12 0.03 -0.03 -0.99 -0.90 -0.60 0.06

Sum of the work: 1.87 eV. Energy above the relaxed shape: 1.89 eV

# CN(C)[C@@H](O)CC(=O)CC(=O)O

25
positions, displacements, forces, work
C -2.37 -0.63 1.37 0.00 0.00 0.00 -1.00 0.66 -2.70 0.00
N -1.42 0.44 1.64 0.00 0.00 0.00 -0.60 -0.36 -0.39 0.00
C -2.04 1.74 1.49 0.00 0.00 0.00 -0.02 0.05 0.08 0.00
C -0.18 0.33 0.92 0.00 0.00 0.00 0.13 -0.03 -0.13 0.00
O 0.56 -0.78 1.39 0.00 0.00 0.00 -0.02 0.00 0.02 0.00
C -0.29 0.13 -0.59 0.00 0.00 0.00 -0.02 -0.05 0.04 0.00
C 1.10 0.20 -1.18 0.00 0.00 0.00 0.02 0.01 0.02 0.00
O 1.69 1.26 -1.23 0.00 0.00 0.00 0.01 0.02 -0.01 0.00
C 1.72 -1.11 -1.61 0.00 0.00 0.00 0.00 0.03 0.02 0.00
C 3.10 -1.10 -2.26 0.00 0.00 0.00 0.01 -0.05 -0.02 0.00
O 3.55 -2.11 -2.72 0.00 0.00 0.00 -0.01 0.02 0.02 0.00
O 3.77 0.05 -2.27 0.00 0.00 0.00 0.01 0.01 0.00 0.00
H -1.86 -1.59 1.42 0.00 0.00 0.00 -0.08 0.02 -0.32 0.00
H -2.99 -0.50 0.09 -0.14 0.03 -0.29 1.71 -0.40 3.65 0.65
H -3.15 -0.61 2.12 0.00 0.00 0.00 -0.18 0.10 -0.30 0.00
H -2.88 1.82 2.19 0.00 0.00 0.00 0.01 0.00 -0.02 0.00
H -2.43 1.92 0.48 0.00 0.00 0.00 0.01 -0.06 0.00 0.00
H -1.32 2.52 1.73 0.00 0.00 0.00 0.02 0.01 0.02 0.00
H 0.37 1.26 1.10 0.00 0.00 0.00 0.00 0.01 0.02 0.00
H 0.58 -0.72 2.35 0.00 0.00 0.00 0.02 -0.01 0.01 0.00
H -0.87 0.95 -1.02 0.00 0.00 0.00 -0.02 0.00 -0.02 0.00
H -0.76 -0.82 -0.81 0.00 0.00 0.00 0.01 0.04 0.01 0.00
H 1.04 -1.61 -2.29 0.00 0.00 0.00 -0.02 -0.02 -0.01 0.00
H 1.77 -1.74 -0.72 0.00 0.00 0.00 0.00 0.00 -0.01 0.00
H 3.20 0.74 -1.88 0.00 0.00 0.00 0.00 0.01 0.00 0.00

Sum of the work: 0.65 eV. Energy above the relaxed shape: 0.92 eV

# C[C@@H](O)/C=C\C(=O)CCl

18
positions, displacements, forces, work
C -1.57 1.24 -1.98 -0.07 -0.17 0.01 6.57 11.98 -5.59 1.28
C -1.05 1.04 -0.82 -0.13 0.13 -0.13 6.60 -5.65 10.32 1.47
O -2.01 1.01 0.16 -0.04 0.07 -0.11 0.64 -0.19 5.25 0.31
C -0.38 -0.48 -0.85 -0.01 0.01 -0.02 1.58 -1.36 1.39 0.03
C 0.49 -1.18 0.02 0.06 -0.06 -0.02 -2.94 3.28 -0.74 0.18
C 0.79 -0.58 1.30 -0.08 -0.05 -0.01 5.84 -6.14 -2.08 0.07
O 0.30 0.32 1.77 -0.01 -0.08 -0.09 -4.08 6.84 3.62 0.42
C 2.04 -1.24 2.09 -0.01 -0.06 0.08 -2.07 -2.74 -6.50 0.17
Cl 3.42 -1.55 0.86 0.01 -0.11 -0.04 -0.69 0.46 0.74 0.04
H -0.77 1.47 -2.66 -0.03 0.08 0.12 0.23 -1.58 -1.26 0.14
H -1.77 2.34 -1.99 0.09 -0.08 -0.11 -1.42 -0.44 0.19 0.06
H -2.29 0.75 -2.18 0.04 -0.02 0.12 -9.18 -6.54 -3.37 0.32
H -0.19 1.56 -0.38 -0.08 -0.01 -0.02 -0.28 0.75 -1.26 -0.02
H -1.45 0.91 1.12 0.08 0.10 0.00 -2.28 0.31 -3.97 0.08
H -0.61 -1.10 -1.69 0.05 -0.07 0.04 -0.39 0.01 -0.82 0.03
H 0.88 -2.14 -0.03 0.08 -0.03 0.16 0.24 -1.51 -1.14 0.06
H 1.78 -2.26 2.29 0.03 -0.11 -0.11 -0.10 -0.38 1.28 0.05
H 2.37 -0.58 2.72 0.00 -0.04 -0.10 1.73 2.89 3.94 0.25

Sum of the work: 4.92 eV. Energy above the relaxed shape: 4.73 eV

# Nc1ccc(C[C@@H](N)CCl)cc1

25
positions, displacements, forces, work
N 2.00 0.73 3.76 0.00 0.00 0.00 0.00 0.00 0.03 0.00
C 1.38 0.67 2.51 0.00 0.00 0.00 -0.02 -0.01 -0.02 0.00
C 0.02 0.97 2.38 0.00 0.00 0.00 -0.01 0.01 0.04 0.00
C -0.57 0.97 1.12 0.00 0.00 0.00 -0.01 0.00 -0.03 0.00
C 0.15 0.68 -0.03 0.00 0.00 0.00 0.03 -0.01 0.02 0.00
C -0.50 0.62 -1.38 0.00 0.00 0.00 0.02 0.01 0.00 0.00
C -0.82 -0.81 -1.81 0.00 0.00 0.00 -0.13 0.02 -0.14 0.00
N -1.79 -1.38 -0.88 0.00 0.00 0.00 -2.74 -0.09 -7.12 0.00
C -1.42 -0.79 -3.20 0.00 0.00 0.00 0.04 0.01 -0.02 0.00
Cl -1.72 -2.45 -3.80 0.00 0.00 0.00 0.00 0.01 0.01 0.00
C 1.51 0.39 0.12 0.00 0.00 0.00 -0.02 0.00 -0.02 0.00
C 2.12 0.39 1.37 0.00 0.00 0.00 0.04 0.00 0.00 0.00
H 2.82 0.16 3.84 0.00 0.00 0.00 0.00 0.00 0.00 0.00
H 1.38 0.58 4.54 0.00 0.00 0.00 0.01 0.01 -0.02 0.00
H -0.56 1.21 3.25 0.00 0.00 0.00 0.01 -0.01 -0.02 0.00
H -1.63 1.20 1.04 0.00 0.00 0.00 0.00 0.00 0.01 0.00
H -1.43 1.19 -1.37 0.00 0.00 0.00 0.00 0.00 0.00 0.00
H 0.16 1.07 -2.13 0.00 0.00 0.00 -0.01 -0.01 0.01 0.00
H 0.12 -1.38 -1.85 0.00 0.00 0.00 0.00 -0.01 0.02 0.00
H -1.45 -1.39 -0.06 -0.05 0.00 -0.12 2.91 0.03 7.35 0.51
H -1.99 -2.34 -1.13 0.00 0.00 0.00 -0.08 0.06 -0.11 0.00
H -2.38 -0.29 -3.19 0.00 0.00 0.00 0.00 -0.01 0.01 0.00
H -0.74 -0.33 -3.91 0.00 0.00 0.00 -0.01 -0.01 0.00 0.00
H 2.11 0.17 -0.76 0.00 0.00 0.00 0.00 0.00 0.01 0.00
H 3.18 0.17 1.45 0.00 0.00 0.00 -0.02 0.00 0.00 0.00

Sum of the work: 0.51 eV. Energy above the relaxed shape: 0.42 eV